Enthalpies of isomers of C3H4BrNO, computed (gas phase, 298.15 K, from a machine-learned potential, ±0.3 kcal/mol)

| isomer | relative enthalpy (kcal/mol) |
| --- | --- |
| O=C1C[C@@H](Br)N1 | 0.0 |
| O=C1NC[C@@H]1Br | 4.3 |
| N#C[C@@H](Br)CO | 6.7 |
| BrC1=NCCO1 | 10.2 |
| N#CCOCBr | 14.5 |